**Computed reaction energies (isolated molecules, 298.15 K, machine-learned potential, ±0.04 eV)**

reaction: type; ΔH (eV)
Clc1ccc(N2CCN=N2)cc1 + nitric acid, O[N+](=O)[O-] → O=[N+]([O-])c1cc(N2CCN=N2)ccc1Cl + water, O: nitration of the aromatic ring with nitric acid; -1.020